## Conformers (computed, gas phase, atoms numbered as in the SMILES, hydrogens last, ±0.004 eV)

### CO[C@H]1CS[C@H](P(C)C)[C@@H]1CNC(C)=O

conformer: shape | relative energy (eV)
- 1: C1-O2-C3-C4 161°; S5-C6-P7-C8 65°; C6-C10-C11-N12 -56°; C10-C11-N12-C13 -100°; C11-N12-C13-C14 179° | 0.000
- 2: C1-O2-C3-C4 70°; S5-C6-P7-C8 58°; C6-C10-C11-N12 169°; C10-C11-N12-C13 -143°; C11-N12-C13-C14 179°; hydrogen bond N12-H···O2 2.08 Å | 0.028
- 3: C1-O2-C3-C4 69°; S5-C6-P7-C8 51°; C6-C10-C11-N12 55°; C10-C11-N12-C13 79°; C11-N12-C13-C14 -175° | 0.032
- 4: C1-O2-C3-C4 70°; S5-C6-P7-C8 -51°; C6-C10-C11-N12 56°; C10-C11-N12-C13 86°; C11-N12-C13-C14 -179° | 0.032
- 5: C1-O2-C3-C4 -73°; S5-C6-P7-C8 -51°; C6-C10-C11-N12 61°; C10-C11-N12-C13 76°; C11-N12-C13-C14 -177° | 0.044

### CO[C@H]1CS[C@@H](P(C)C)[C@@H]1CNC(C)=O

- 1: C1-O2-C3-C4 71°; S5-C6-P7-C8 48°; C6-C10-C11-N12 66°; C10-C11-N12-C13 -90°; C11-N12-C13-C14 172° | 0.000
- 2: C1-O2-C3-C4 70°; S5-C6-P7-C8 -50°; C6-C10-C11-N12 171°; C10-C11-N12-C13 -152°; C11-N12-C13-C14 180°; hydrogen bond N12-H···O2 2.10 Å | 0.032
- 3: C1-O2-C3-C4 76°; S5-C6-P7-C8 52°; C6-C10-C11-N12 68°; C10-C11-N12-C13 155°; C11-N12-C13-C14 180° | 0.041
- 4: C1-O2-C3-C4 69°; S5-C6-P7-C8 -71°; C6-C10-C11-N12 174°; C10-C11-N12-C13 -158°; C11-N12-C13-C14 -180°; hydrogen bond N12-H···O2 2.11 Å | 0.047
- 5: C1-O2-C3-C4 67°; S5-C6-P7-C8 -178°; C6-C10-C11-N12 162°; C10-C11-N12-C13 -85°; C11-N12-C13-C14 172° | 0.081